## Reaction thermochemistry (calculated, gas phase, 298.15 K, from a machine-learned potential, ±3 kJ/mol)

| reaction | type | ΔH (kJ/mol) |
| --- | --- | --- |
| C=Cc1cccnc1Cc1ccccc1 + O -> CC(O)c1cccnc1Cc1ccccc1 | addition of water to the C=C bond | -42.6 |
| C=Cc1cccnc1O + Cl -> CC(Cl)c1cccnc1O | addition of hydrogen chloride to the C=C bond | -61.6 |
| C=Cc1ncccc1C + O[N+](=O)[O-] -> C=Cc1ncc([N+](=O)[O-])cc1C + O | nitration of the aromatic ring with nitric acid | -122.4 |
| C=Cc1ncccc1C#N + O -> C=Cc1ncccc1C(N)=O | addition of water to the C≡N bond | -64.7 |
| C=Cc1ncccc1C(F)(F)F + BrBr -> FC(F)(F)c1cccnc1C(Br)CBr | addition of bromine to the C=C bond | -109.8 |
| C=Cc1ncccc1C(N)=O + C -> C=Cc1ncccc1C + NC=O | exchange of groups with methane | 24.3 |